Calculated conformers (isolated molecules, atoms numbered as in the SMILES, hydrogens last, ±0.1 kcal/mol)

C[C@@H]1CCS[C@H]2SCN[C@H]21

conformer  shape                    relative energy (kcal/mol)
1          differs in other angles  0.00
2          differs in other angles  2.15

C[C@@H]1CCSC[C@H](SCS(N)(=O)=O)C1

conformer  shape                                                                          relative energy (kcal/mol)
1          C6-C7-S8-C9 75°; C7-S8-C9-S10 82°; S8-C9-S10-N11 60°; C9-S10-N11-H28 -99°      0.00
2          C6-C7-S8-C9 -101°; C7-S8-C9-S10 80°; S8-C9-S10-N11 57°; C9-S10-N11-H28 129°    0.94
3          C6-C7-S8-C9 114°; C7-S8-C9-S10 -79°; S8-C9-S10-N11 -61°; C9-S10-N11-H28 -132°  1.14
4          C6-C7-S8-C9 -64°; C7-S8-C9-S10 107°; S8-C9-S10-N11 58°; C9-S10-N11-H28 -107°   1.19
5          C6-C7-S8-C9 73°; C7-S8-C9-S10 82°; S8-C9-S10-N11 -178°; C9-S10-N11-H28 -117°   1.41